Bonds broken and formed, computed (gas phase, 298.15 K, bond dissociation enthalpies in kJ/mol, machine-learned potential, ±2 kJ/mol)

CC(=O)NCC(F)(F)F + hydrogen, [H][H] -> NCC(F)(F)F + acetaldehyde, CC=O: ΔH 36.4 kJ/mol
  broken: N-C in CC(=O)NCC(F)(F)F 405.9, H-H in hydrogen, [H][H] 435.4
  formed: N-H in NCC(F)(F)F 432.0, C-H in acetaldehyde, CC=O 372.9

CC(=O)NCC1CC1 + bromine, BrBr -> bromocyclopropane, BrC1CC1 + CC(=O)NCBr: ΔH -14.6 kJ/mol
  broken: C-C in CC(=O)NCC1CC1 387.1, Br-Br in bromine, BrBr 192.5
  formed: C-Br in bromocyclopropane, BrC1CC1 324.3, C-Br in CC(=O)NCBr 269.9